Computed geometry and vibrations of C#CC[C@H]1C[C@H]1/C=C/NC(C)=O, C10H13NO (isolated molecules, Å, at the energy minimum):

25
C#CC[C@H]1C[C@H]1/C=C/NC(C)=O
H -1.83 2.76 1.35
H -1.34 1.14 0.90
H 1.81 2.22 -0.88
H 0.15 3.70 0.07
H 0.28 0.28 -1.68
C -2.79 2.36 -1.68
H -0.31 -4.28 -1.14
C 0.06 2.66 0.36
C 0.86 -0.73 0.07
N 0.48 -2.00 -0.35
O 1.05 -3.04 1.58
H -3.35 2.44 -2.57
H 1.28 -0.71 1.06
H -0.53 -4.89 0.51
C 0.61 -3.11 0.45
H 1.03 -5.05 -0.28
C 0.71 0.37 -0.68
H 1.95 2.76 1.53
H 0.09 -2.11 -1.27
C 1.09 1.73 -0.24
C -1.35 2.18 0.57
C 0.16 -4.41 -0.17
C -2.15 2.28 -0.66
C 1.16 2.10 1.21
H 0.88 1.35 1.94

Harmonic vibrations (cm^-1): 23, 28, 39, 71, 90, 114, 142, 211, 237, 303, 329, 342, 347, 431, 465, 505, 538, 600, 628, 641, 644, 646, 797, 817, 844, 875, 900, 958, 983, 986, 1000, 1012, 1058, 1068, 1071, 1120, 1141, 1153, 1209, 1229, 1257, 1267, 1312, 1321, 1325, 1401, 1407, 1432, 1474, 1479, 1495, 1502, 1539, 1729, 1763, 2172, 3048, 3058, 3089, 3135, 3141, 3145, 3149, 3151, 3172, 3225, 3235, 3464, 3649
Zero-point energy: 545.1 kJ/mol
Entropy at 298.15 K (vibrations below 60 cm^-1 counted as 60): 484.1 J/(mol K)
Rotational constants (GHz): 1.524, 0.427, 0.369